# Deprotonation enthalpies (computed, gas phase, 298.15 K, machine-learned potential, ±2 kJ/mol)

## CC(C)(C)c1cn[nH]c1

| ion formed | atom | deprotonation enthalpy (kJ/mol) |
| --- | --- | --- |
| CC(C)(C)c1cn[n-]c1 | N | 1481.4 |

## CC(C)(C)c1cn[nH]n1

| ion formed | atom | deprotonation enthalpy (kJ/mol) |
| --- | --- | --- |
| CC(C)(C)c1cn[n-]n1 | N | 1443.4 |

## CC(C)(C)c1cnc(CSC2COC(C(=O)O)C2)c(C#N)n1

| ion formed | atom | deprotonation enthalpy (kJ/mol) |
| --- | --- | --- |
| CC(C)(C)c1cnc(CSC2COC(C(=O)[O-])C2)c(C#N)n1 | O | 1378.6 |
| CC(C)(C)c1cnc(CSC2CO[C-](C(=O)O)C2)c(C#N)n1 | C | 1502.2 |

## CC(C)(C)c1cnc(Cc2cccnc2)[nH]1

| ion formed | atom | deprotonation enthalpy (kJ/mol) |
| --- | --- | --- |
| CC(C)(C)c1cnc(Cc2cccnc2)[n-]1 | N | 1427.5 |

## CC(C)(C)c1cncnc1C(=O)O

| ion formed | atom | deprotonation enthalpy (kJ/mol) |
| --- | --- | --- |
| CC(C)(C)c1cncnc1C(=O)[O-] | O | 1390.3 |

## CC(C)(C)c1cnnc(CC(=O)C2CC2)c1

| ion formed | atom | deprotonation enthalpy (kJ/mol) |
| --- | --- | --- |
| CC(C)(C)c1cnnc([CH-]C(=O)C2CC2)c1 | C | 1428.5 |
| CC(C)(C)c1cnnc(CC(=O)[C-]2CC2)c1 | C | 1549.8 |